A molecule relaxed and distorted: calculated positions (Å); atoms in the order of the SMILES, hydrogens last

c1ccc(OCCc2cccs2)cc1

Relaxed:
atom x y z
C1 1.298 -1.499 -3.791
C2 -0.025 -1.139 -3.590
C3 -0.396 -0.361 -2.492
C4 0.579 0.052 -1.591
O5 0.332 0.817 -0.491
C6 -1.021 1.086 -0.165
C7 -1.019 1.744 1.200
C8 -0.647 0.816 2.316
C9 -1.372 0.568 3.450
C10 -0.740 -0.354 4.329
C11 0.459 -0.788 3.844
S12 0.819 -0.088 2.323
C13 1.913 -0.307 -1.787
C14 2.266 -1.078 -2.882
H15 1.575 -2.102 -4.644
H16 -0.786 -1.457 -4.288
H17 -1.432 -0.086 -2.359
H18 -1.460 1.753 -0.914
H19 -1.594 0.154 -0.140
H20 -2.019 2.128 1.403
H21 -0.342 2.599 1.163
H22 -2.325 1.036 3.645
H23 -1.156 -0.680 5.269
H24 1.142 -1.490 4.290
H25 2.649 0.026 -1.068
H26 3.301 -1.354 -3.025

66.2 kJ/mol higher:
atom x y z
C1 1.298 -1.499 -3.791
C2 -0.025 -1.139 -3.590
C3 -0.396 -0.361 -2.492
C4 0.579 0.052 -1.591
O5 0.332 0.817 -0.491
C6 -1.021 1.086 -0.165
C7 -1.019 1.744 1.200
C8 -0.647 0.816 2.316
C9 -1.372 0.568 3.450
C10 -0.740 -0.354 4.329
C11 0.459 -0.788 3.844
S12 0.819 -0.088 2.323
C13 1.913 -0.307 -1.787
C14 2.390 -1.111 -2.900
H15 1.575 -2.102 -4.644
H16 -0.786 -1.457 -4.288
H17 -1.432 -0.086 -2.359
H18 -1.460 1.753 -0.914
H19 -1.594 0.154 -0.140
H20 -2.019 2.128 1.403
H21 -0.342 2.599 1.163
H22 -2.325 1.036 3.645
H23 -1.156 -0.680 5.269
H24 1.142 -1.490 4.290
H25 2.649 0.026 -1.068
H26 3.301 -1.354 -3.025